# Computed conformers (gas phase, atoms numbered as in the SMILES, hydrogens last, ±0.4 kJ/mol)

## CS(=O)(=O)[C@H]1CCc2cocc21

conformer: shape, energy above the lowest (kJ/mol)
1: C1-S2-C5-C6 -63°, 0.0
2: C1-S2-C5-C6 -172°, 0.1
3: C1-S2-C5-C6 72°, 3.3
4: C1-S2-C5-C6 -179°, 8.3

## CSC[C@H](C)CCc1ccccc1

1: C1-S2-C3-C4 62°; S2-C3-C4-C5 -174°; C3-C4-C6-C7 -167°; C4-C6-C7-C8 58°; C6-C7-C8-C9 -111°, 0.0
2: C1-S2-C3-C4 62°; S2-C3-C4-C5 176°; C3-C4-C6-C7 56°; C4-C6-C7-C8 179°; C6-C7-C8-C9 -92°, 5.6
3: C1-S2-C3-C4 -70°; S2-C3-C4-C5 -63°; C3-C4-C6-C7 -174°; C4-C6-C7-C8 174°; C6-C7-C8-C9 -94°, 5.7
4: C1-S2-C3-C4 180°; S2-C3-C4-C5 -171°; C3-C4-C6-C7 -175°; C4-C6-C7-C8 57°; C6-C7-C8-C9 63°, 6.5
5: C1-S2-C3-C4 -96°; S2-C3-C4-C5 66°; C3-C4-C6-C7 -57°; C4-C6-C7-C8 -58°; C6-C7-C8-C9 115°, 7.0